Geometry, calculated (isolated molecules, Å, at the energy minimum):

21
C5H9NO4S2
H 0.48 -3.49 -1.43
C -2.51 0.60 1.05
H 2.93 -0.62 -1.03
C 1.21 -2.77 -1.06
O 2.02 -0.88 1.35
H 1.92 0.82 -1.40
C -0.71 2.37 0.31
N 0.38 1.81 -0.02
C 1.96 -0.15 -0.92
O -2.72 3.14 1.78
H 1.17 -2.70 0.03
H -1.07 3.18 -0.33
S 0.72 -1.20 -1.78
C 1.61 -0.10 0.54
H 2.20 -3.03 -1.41
H -3.17 0.21 1.82
S -1.72 2.05 1.77
O -0.60 -0.86 -1.20
H -3.08 0.92 0.19
O 0.72 0.84 0.96
H -1.75 -0.13 0.77

Structure: C[S@](=O)/C=N\OC(=O)C[S@@](C)=O

28
C7H15NO3SSi
H -2.76 1.32 2.93
O -2.82 4.05 2.28
O -1.60 -1.31 -0.54
C 0.31 -0.65 -1.85
H 2.34 -3.14 0.55
C 1.89 0.09 0.65
H 3.27 -1.68 -2.68
H -4.02 0.73 1.79
H 1.54 -3.56 -0.96
N -2.09 1.13 0.17
C -0.90 -0.47 -1.00
C 3.33 -1.00 -1.83
C -3.71 1.55 2.44
H -1.58 3.14 -0.10
H 2.76 -0.11 1.28
C 1.55 -2.85 -0.14
H 1.00 0.03 1.28
H -4.48 1.80 3.16
Si 1.80 -1.11 -0.76
H 1.98 1.12 0.30
H 4.22 -1.26 -1.26
H 0.53 0.25 -2.41
H 0.12 -1.47 -2.54
O -1.06 0.89 -0.74
H 3.46 0.01 -2.22
H 0.60 -2.93 0.39
C -2.20 2.38 0.37
S -3.48 3.03 1.44

Structure: C[S@@](=O)/C=N/OC(=O)C[Si](C)(C)C

17
C4H7NO3S2
C 0.48 0.08 -0.78
H 1.42 2.00 -0.94
H -1.71 3.06 0.99
O -0.39 0.18 -1.60
H -0.70 3.36 -0.44
O -0.16 0.87 2.04
O 0.88 -1.06 -0.18
H 2.20 0.90 0.23
N 0.18 -2.21 -0.69
C 1.26 1.23 -0.19
S 0.34 1.98 1.20
H -0.91 -4.39 -1.27
H -1.54 1.79 -0.26
C 0.04 -3.02 0.28
C -1.05 2.61 0.26
S -0.70 -4.57 0.04
H 0.36 -2.79 1.30

Structure: C[S@@](=O)CC(=O)O/N=C/S